Geometry and vibrations (calculated, gas phase, Å, at the energy minimum)

C=Cc1cc(C(=O)O)[nH]n1, C6H6N2O2

Vibrational wavenumbers, cm⁻¹: 65, 104, 124, 136, 233, 294, 390, 483, 521, 557, 572, 617, 663, 678, 731, 758, 788, 845, 928, 990, 1018, 1028, 1042, 1140, 1181, 1209, 1297, 1311, 1361, 1422, 1457, 1494, 1515, 1600, 1692, 1797, 3155, 3186, 3249, 3281, 3660, 3776
Zero-point energy: 313 kJ/mol
Entropy at 298.15 K (vibrations below 60 cm^-1 counted as 60): 390.3 J/(mol K)
Rotational constants (GHz): 3.521, 0.782, 0.640

16
C6H6N2O2
H -0.308 -0.791 1.292
O 2.298 -1.959 0.995
C -0.035 -0.272 0.391
N 1.067 0.436 -1.365
H -3.867 1.290 1.056
C -2.885 0.860 0.930
H -2.556 0.149 1.675
H -2.465 1.917 -0.837
C 1.150 -0.394 -0.300
O 3.315 -1.149 -0.839
N -0.091 1.091 -1.419
H 3.136 -2.437 1.039
C 2.362 -1.187 -0.100
C -0.781 0.670 -0.349
C -2.115 1.201 -0.105
H 1.774 0.575 -2.065

O=C(Nc1ccc2cccnc2c1)Nc1cnn[nH]1, C12H10N6O

Vibrational wavenumbers, cm⁻¹: 24, 40, 41, 85, 88, 125, 176, 190, 248, 306, 325, 354, 369, 408, 428, 462, 476, 499, 520, 537, 582, 600, 629, 644, 676, 693, 742, 761, 774, 786, 789, 799, 806, 844, 854, 921, 948, 971, 977, 978, 992, 1001, 1023, 1049, 1058, 1088, 1130, 1141, 1162, 1203, 1216, 1242, 1267, 1272, 1296, 1348, 1359, 1361, 1383, 1422, 1452, 1475, 1490, 1498, 1551, 1566, 1615, 1645, 1665, 1677, 1754, 3169, 3180, 3184, 3196, 3200, 3212, 3277, 3628, 3630, 3631
Zero-point energy: 575 kJ/mol
Entropy at 298.15 K (vibrations below 60 cm^-1 counted as 60): 512.6 J/(mol K)
Rotational constants (GHz): 0.816, 0.186, 0.159

29
C12H10N6O
H 4.528 1.442 -1.175
H -3.226 -0.457 3.737
O -3.422 0.228 1.781
H 4.445 0.590 -3.506
C -0.097 -0.120 -3.045
H -3.047 0.712 -0.521
C 3.540 0.622 -2.917
C -1.172 -0.048 -2.204
C 1.344 0.769 -1.291
C -2.338 0.119 1.231
C -0.257 -1.437 3.918
C 1.191 0.275 -2.608
N -1.240 -0.413 1.848
H -0.219 -0.496 -4.053
H -2.151 -0.373 -2.530
N 2.543 1.184 -0.793
C 0.214 0.872 -0.446
H 0.351 1.323 0.527
H -0.393 -0.545 1.323
N -2.315 -0.813 3.976
H 2.257 -0.169 -4.437
C -1.019 0.449 -0.884
C 2.340 0.207 -3.426
C -1.248 -0.867 3.159
H 0.761 -1.665 3.662
N -2.015 -1.321 5.188
N -0.773 -1.698 5.151
N -2.167 0.523 -0.073
C 3.585 1.106 -1.590

C/C(S)=C/CO, C4H8OS

Vibrational wavenumbers, cm⁻¹: 54, 139, 187, 215, 222, 323, 329, 419, 492, 512, 644, 829, 934, 948, 1036, 1046, 1066, 1124, 1162, 1232, 1314, 1381, 1416, 1422, 1486, 1498, 1509, 1698, 2708, 3031, 3033, 3096, 3100, 3130, 3159, 3835
Zero-point energy: 297 kJ/mol
Entropy at 298.15 K (vibrations below 60 cm^-1 counted as 60): 365.2 J/(mol K)
Rotational constants (GHz): 4.435, 1.692, 1.309

14
C4H8OS
H 0.016 0.425 1.619
H -2.010 1.161 0.749
C -1.779 0.949 -0.293
C 1.733 -0.503 0.610
C -0.420 0.331 -0.411
H -1.103 -0.128 -2.582
C 0.381 0.127 0.642
H -1.832 1.875 -0.864
H 2.002 -0.794 -0.409
S 0.123 -0.051 -2.053
O 1.810 -1.619 1.490
H 2.491 0.194 0.966
H -2.543 0.275 -0.687
H 1.131 -2.242 1.223

C/C(S)=C\CO, C4H8OS

Vibrational wavenumbers, cm⁻¹: 61, 104, 140, 253, 266, 309, 341, 406, 443, 503, 695, 853, 899, 939, 1007, 1042, 1064, 1117, 1160, 1223, 1333, 1377, 1421, 1424, 1489, 1494, 1526, 1692, 2710, 3043, 3054, 3100, 3105, 3152, 3155, 3836
Zero-point energy: 297 kJ/mol
Entropy at 298.15 K (vibrations below 60 cm^-1 counted as 60): 367.9 J/(mol K)
Rotational constants (GHz): 5.877, 1.379, 1.198

14
C4H8OS
C 1.711 -0.309 -0.240
O -2.278 -0.936 -0.826
C 0.640 0.660 0.171
H -1.858 -0.572 -1.609
H 1.304 -1.284 -0.487
H -1.324 1.180 0.669
H -0.564 -1.741 0.029
H 2.438 -0.431 0.563
C -0.653 0.379 0.381
H 0.179 2.881 0.764
S 1.309 2.283 0.373
H -1.850 -1.225 1.111
H 2.247 0.072 -1.109
C -1.300 -0.957 0.210